**Conformers of CN(CCCO)C(=O)CCN (calculated, gas phase, atoms numbered as in the SMILES, hydrogens last, ±0.1 kcal/mol)**

conformer: shape, relative energy (kcal/mol)
1: C1-N2-C3-C4 77°; N2-C3-C4-C5 62°; C3-C4-C5-O6 59°; C4-C5-O6-H21 -76°; C1-N2-C7-O8 -173°; hydrogen bond O6-H···O8 1.91 Å, 0.00
2: C1-N2-C3-C4 78°; N2-C3-C4-C5 83°; C3-C4-C5-O6 -63°; C4-C5-O6-H21 77°; C1-N2-C7-O8 -174°; hydrogen bond O6-H···O8 1.84 Å; hydrogen bond N11-H···O6 2.28 Å, 0.94
3: C1-N2-C3-C4 78°; N2-C3-C4-C5 62°; C3-C4-C5-O6 59°; C4-C5-O6-H21 -78°; C1-N2-C7-O8 -173°; hydrogen bond O6-H···O8 1.90 Å, 2.88
4: C1-N2-C3-C4 88°; N2-C3-C4-C5 62°; C3-C4-C5-O6 59°; C4-C5-O6-H21 -78°; C1-N2-C7-O8 -179°; hydrogen bond O6-H···O8 1.90 Å, 3.19
5: C1-N2-C3-C4 63°; N2-C3-C4-C5 61°; C3-C4-C5-O6 63°; C4-C5-O6-H21 178°; C1-N2-C7-O8 -1°; hydrogen bond N11-H···O8 2.28 Å, 3.91